# Geometry, computed (isolated molecules, Å, at the energy minimum)

22
C6H11NO3S
H 1.8775 1.3299 -0.9826
H 0.9027 -0.5979 0.7375
O 3.4142 -0.9234 -0.3898
O 2.1163 -1.9296 -2.2554
H 0.8851 0.6056 -2.2779
O -0.5008 1.4664 0.0495
C -0.4452 -1.4623 -0.7547
H -0.4066 -1.9640 -1.7183
C 1.8592 0.6144 -1.7979
S 2.2169 -0.9929 -1.1734
C -1.7035 -0.4055 0.9230
C -1.9220 1.9517 1.9022
H 1.1763 -2.3160 0.3627
H -1.8980 1.4761 2.8825
H 2.6458 0.8201 -2.5203
H -2.9703 2.1060 1.6434
C 0.8781 -1.3473 -0.0477
H -1.4112 2.9085 1.9318
H -2.7392 -0.4657 1.2549
N -1.5864 -1.0762 -0.3512
H -1.0935 -0.8594 1.7149
C -1.2953 1.0616 0.8666
SMILES: CC(=O)C/N=C\CS(C)(=O)=O

29
C12H13FO2S
C 0.3637 0.0335 -0.8730
C -2.0302 -2.0007 1.9870
O 3.6414 1.3531 0.5760
S 2.5827 0.4109 0.7979
H -0.4353 -3.4087 2.1765
C -0.7799 -2.5091 1.6893
H -2.1121 0.6785 -0.0438
C -2.5286 -0.8600 1.3817
O 2.9044 -0.9420 1.1527
C 1.5429 1.0728 2.0635
C -1.7370 -0.2100 0.4446
C -0.4557 -0.6795 0.1374
H -1.9414 1.6815 -2.8565
C -0.9637 1.6510 -2.4010
H -0.9269 -0.5461 -2.5039
C 0.0084 -1.8406 0.7593
H 2.1624 1.0794 2.9581
H 1.1492 1.6919 -3.0591
H -0.7721 2.4097 -1.6563
C 0.2046 1.1984 -3.2243
H 2.1910 0.9221 -1.4698
H -3.5133 -0.5011 1.6407
F -2.7924 -2.6373 2.8882
C -0.3360 0.2923 -2.1603
C 1.6246 0.4497 -0.6795
H 1.2582 2.0845 1.7898
H 0.0217 0.9063 -4.2464
H 0.9933 -2.2149 0.5251
H 0.6763 0.4346 2.2063
SMILES: CS(=O)(=O)/C=C(\c1ccc(F)cc1)C1CC1

26
C9H12F2N2O
F 2.6637 -0.5641 -0.1607
H -0.2186 -1.3095 -2.2306
C 0.2163 3.2066 -0.9081
C -1.0740 1.7124 0.1706
C 0.9951 1.0718 -0.7141
N 1.1737 2.3231 -1.1561
C -0.4643 -0.7070 0.5854
C -0.1544 0.6705 -0.0106
H 0.0552 -0.1398 2.6103
H 1.4045 -0.8490 1.7174
H 0.3745 4.2130 -1.2704
N -0.9143 2.9641 -0.2569
O -0.8140 -1.7404 -1.6149
H 0.9305 -1.9743 -0.5200
C -1.9550 -0.8362 0.9249
H -2.5808 -0.6497 0.0540
H -2.2535 -0.1710 1.7336
F 1.8232 -0.5909 -2.1806
H -0.4995 -2.7766 0.0936
C 2.1766 0.2296 -1.1441
C 0.3319 -0.9017 1.8817
H 2.9706 0.8826 -1.4924
H 0.0959 -1.8768 2.3108
H -2.0005 1.5280 0.6909
H -2.1432 -1.8547 1.2621
C -0.1398 -1.8602 -0.3760
SMILES: CC(C)(CO)c1cncnc1C(F)F

20
C7H12S
S -2.0584 2.0053 0.4843
C 0.6737 -0.4906 1.1852
H -2.2765 0.4884 2.2527
H -0.1251 1.5141 -0.8716
H 1.2142 -2.2566 -1.7709
H -2.0116 -0.3778 0.7454
H -1.6139 0.8523 -1.5868
H -0.6187 -1.5682 -0.1503
H -1.2883 2.5925 -1.6650
H 2.6926 -0.4179 -2.2600
H 0.6171 -2.5312 0.6075
C -0.2197 0.3591 1.7019
H 2.2184 0.4240 -0.6858
H 0.1234 1.0782 2.4366
H 1.6945 -0.4234 1.5454
C 2.1089 -0.4216 -1.3511
C 0.4279 -1.5509 0.1580
C -1.6667 0.4590 1.3497
C -1.1809 1.6984 -1.0558
C 1.2892 -1.4330 -1.0696
SMILES: C=CC/C=C\CSC